# Deprotonation enthalpies (computed, isolated molecules, 298.15 K, ±2 kJ/mol)

## Cc1cc(C)cc(S(C)(=O)=O)c1

ion formed                     atom  deprotonation enthalpy (kJ/mol)
[CH2-]S(=O)(=O)c1cc(C)cc(C)c1  C     1527

## Cc1cc(CO)cc(C(F)(F)F)c1

ion formed                  atom  deprotonation enthalpy (kJ/mol)
Cc1cc(C[O-])cc(C(F)(F)F)c1  O     1517